One bond to hydrogen stretched or pressed, calculated positions (Å) and forces (kJ/mol/Å, ±0.9). Atoms in the order of the SMILES, hydrogens last

| molecule | bond | relaxed length (Å) | length (Å) | force on H, away from its neighbour (kJ/mol/Å) | energy above the relaxed shape (kJ/mol) |
| --- | --- | --- | --- | --- | --- |
| N#Cc1ccc(/C=C/C(=O)CO)cc1 | C14–H23 | 1.080 | 0.995 | 375.9 | 14.9 |

**N#Cc1ccc(/C=C/C(=O)CO)cc1**

Positions:
N1 -1.840 1.356 -5.727
C2 -1.434 1.034 -4.692
C3 -0.931 0.638 -3.409
C4 0.012 -0.384 -3.315
C5 0.495 -0.755 -2.069
C6 0.048 -0.124 -0.905
C7 0.594 -0.562 0.377
C8 0.255 -0.111 1.594
C9 0.907 -0.661 2.799
O10 1.773 -1.515 2.762
C11 0.455 -0.115 4.133
O12 1.144 -0.709 5.189
C13 -0.900 0.901 -1.016
C14 -1.387 1.282 -2.254
H15 0.360 -0.877 -4.210
H16 1.228 -1.546 -1.994
H17 1.355 -1.335 0.339
H18 -0.497 0.653 1.741
H19 -0.624 -0.287 4.223
H20 0.607 0.970 4.127
H21 1.754 -1.337 4.779
H22 -1.258 1.408 -0.133
H23 -2.058 2.012 -2.331

Forces:
N1 -0.4 0.1 -0.7
C2 -1.0 0.7 -1.4
C3 4.4 -3.9 8.4
C4 1.5 -1.1 -2.8
C5 -0.8 -0.2 -1.5
C6 0.4 1.1 2.4
C7 0.3 0.6 3.9
C8 2.5 -3.1 -3.1
C9 1.0 -0.6 0.3
O10 -0.7 0.5 0.2
C11 -0.6 -0.9 -1.1
O12 -1.4 1.8 1.5
C13 2.9 -4.2 -4.3
C14 245.8 -267.7 26.5
H15 0.4 -0.3 -0.1
H16 -0.2 0.0 0.2
H17 0.2 -0.6 -0.1
H18 -1.9 1.8 0.6
H19 -0.4 -0.1 0.1
H20 0.5 1.3 -0.1
H21 1.6 -1.9 -1.0
H22 -0.4 0.6 -0.1
H23 -253.7 275.9 -28.0